Computed electron affinities of radicals (gas phase, 298.15 K, ±2 kJ/mol):

| radical | anion | electron affinity (kJ/mol) |
| --- | --- | --- |
| O=C(Cl)[CH]c1ccccc1 | O=C(Cl)[CH-]c1ccccc1 | 258 |
| O=C(F)[CH]CCO | O=C(F)[CH-]CCO | 239 |
| [O]CCCC(=O)F | O=C(F)CCC[O-] | 221 |
| O=C(F)[CH]Cc1ccccc1 | O=C(F)[CH-]Cc1ccccc1 | 220 |
| O=C(F)[CH]F | O=C(F)[CH-]F | 207 |
| O=C(O)C(=O)[CH]C1CO1 | O=C(O)C(=O)[CH-]C1CO1 | 295 |
| O=C(O)C(=O)[CH]CCO | O=C(O)C(=O)[CH-]CCO | 291 |
| O=C(O)C(=O)[CH]CO | O=C(O)C(=O)[CH-]CO | 306 |
| O=C(O)C(=O)[CH]Oc1ccccc1 | O=C(O)C(=O)[CH-]Oc1ccccc1 | 269 |
| O=C(O)C(=O)[CH][SiH3] | O=C(O)C(=O)[CH-][SiH3] | 318 |
| O=C(O)C(=O)[CH]c1ccc(Cl)cc1 | O=C(O)C(=O)[CH-]c1ccc(Cl)cc1 | 301 |
| O=C(O)C(=O)[CH]c1ccc(F)cc1 | O=C(O)C(=O)[CH-]c1ccc(F)cc1 | 292 |
| O=C(O)C(=O)[CH]c1ccc([N+](=O)[O-])cc1 | O=C(O)C(=O)[CH-]c1ccc([N+](=O)[O-])cc1 | 344 |